Computed positions (Å), relaxed positions (Å), forces (eV/Å, ±0.009) and work on the way back, half of force times distance (eV), a distorted molecule. Atoms in the order of the SMILES, hydrogens last

C=C[C@@H](NC(C)=O)O/C=C\C(F)(F)F

atom x y z x0 y0 z0 Fx Fy Fz work
C1 -0.582 2.763 -1.286 -0.580 2.761 -1.296 0.054 0.466 -0.550 0.002
C2 -1.340 1.695 -1.053 -1.354 1.710 -1.044 -0.697 0.646 -0.965 0.005
C3 -0.948 0.594 -0.165 -0.983 0.584 -0.129 -1.696 -1.164 2.211 0.075
N4 -1.038 -0.676 -0.815 -1.051 -0.666 -0.836 1.063 0.375 -2.658 0.023
C5 -1.453 -1.825 -0.215 -1.462 -1.826 -0.238 0.679 -0.573 -3.395 0.036
C6 -1.442 -3.078 -1.118 -1.431 -3.053 -1.110 1.276 0.922 1.033 0.023
O7 -1.822 -1.838 0.901 -1.828 -1.863 0.923 -1.094 -0.343 3.447 0.045
O8 0.331 0.834 0.358 0.321 0.835 0.378 1.024 -0.469 1.232 0.007
C9 0.708 0.055 1.453 0.688 0.076 1.433 -0.934 0.762 -1.126 0.029
C10 1.939 0.106 1.946 1.933 0.112 1.910 -0.183 1.446 -1.598 0.034
C11 2.995 0.972 1.348 3.004 0.955 1.313 0.864 -1.285 -1.484 0.041
F12 2.705 2.243 1.246 2.693 2.259 1.290 -0.332 1.080 0.665 0.025
F13 3.300 0.614 0.065 3.291 0.613 0.047 -0.376 -0.346 0.130 0.001
F14 4.160 0.819 1.991 4.140 0.835 2.014 -0.150 0.316 0.594 0.011
H15 0.399 2.884 -0.825 0.389 2.870 -0.833 -0.363 0.003 -0.172 0.002
H16 -0.942 3.516 -2.004 -0.914 3.533 -1.974 0.317 -0.337 0.574 0.010
H17 -2.331 1.615 -1.552 -2.326 1.607 -1.507 0.840 -0.137 0.522 0.014
H18 -1.707 0.493 0.689 -1.683 0.502 0.705 1.001 0.315 -0.885 0.006
H19 -0.665 -0.697 -1.792 -0.693 -0.696 -1.774 -0.588 -0.196 1.496 0.022
H20 -1.200 -2.829 -2.138 -1.213 -2.831 -2.151 -0.144 -0.088 -0.322 0.003
H21 -2.372 -3.574 -1.001 -2.393 -3.553 -1.036 -0.841 -0.363 -0.123 0.007
H22 -0.664 -3.743 -0.720 -0.672 -3.730 -0.721 -0.173 0.147 -0.143 0.002
H23 -0.076 -0.559 1.878 -0.078 -0.554 1.868 0.034 -0.071 -0.059 0.000
H24 2.224 -0.481 2.741 2.198 -0.483 2.768 0.419 -1.107 1.580 0.017

Sum of the work: 0.441 eV. Energy above the relaxed shape: 0.441 eV